**Vibrations of CSc1ccc2ccc(N)nc2c1, C10H10N2S (calculated, gas phase, harmonic)**

Harmonic vibrations (cm^-1): 56, 94, 126, 146, 230, 266, 268, 301, 345, 364, 387, 422, 467, 472, 485, 541, 615, 632, 644, 693, 751, 776, 785, 789, 807, 840, 884, 949, 966, 969, 976, 984, 995, 1093, 1128, 1147, 1167, 1226, 1277, 1293, 1355, 1368, 1394, 1415, 1459, 1476, 1486, 1496, 1546, 1609, 1636, 1657, 1668, 3046, 3137, 3150, 3172, 3177, 3192, 3197, 3218, 3582, 3702
Zero-point energy: 475.5 kJ/mol
Entropy at 298.15 K (vibrations below 60 cm^-1 counted as 60): 437.7 J/(mol K)
Rotational constants (GHz): 1.630, 0.409, 0.328